## Bonds broken and formed, calculated (gas phase, 298.15 K, bond dissociation enthalpies in kJ/mol, from a machine-learned potential, ±1.9 kJ/mol)

CC(C)C(C)CCN + hydrogen ([H][H]) → methane (C) + CC(C)CCCN
Broken: C-C in CC(C)C(C)CCN 363.0, H-H in hydrogen ([H][H]) 435.4
Formed: C-H in methane (C) 438.0, C-H in CC(C)CCCN 414.4
ΔH = 798.4 - 852.4 = -54.0 kJ/mol

O=C(O)CCO + hydrogen peroxide (OO) → OCO + O=C(O)CO
Broken: C-C in O=C(O)CCO 356.6, O-O in hydrogen peroxide (OO) 209.5
Formed: C-O in OCO 412.8, C-O in O=C(O)CO 379.1
ΔH = 566.1 - 791.9 = -225.8 kJ/mol